Effects of one substituent (calculated, isolated molecules, 298.15 K, machine-learned potential, ±0.02 eV):

Bond dissociation enthalpy

{"substituent": "tert-butyl", "molecule": "CC(=O)OCCC(C)C(C)(C)C", "product": "[CH2]OC(C)=O + [CH2]C(C)C(C)(C)C", "bond_dissociation_enthalpy_ev": 3.844}
{"substituent": "mercapto", "molecule": "CC(=O)OCCC(C)S", "product": "[CH2]OC(C)=O + [CH2]C(C)S", "bond_dissociation_enthalpy_ev": 3.875}
{"substituent": "formyl", "molecule": "CC(=O)OCCC(C)C=O", "product": "[CH2]OC(C)=O + [CH2]C(C)C=O", "bond_dissociation_enthalpy_ev": 3.897}
{"substituent": "cyclopropyl", "molecule": "CC(=O)OCCC(C)C1CC1", "product": "[CH2]OC(C)=O + [CH2]C(C)C1CC1", "bond_dissociation_enthalpy_ev": 3.897}
{"substituent": "vinyl", "molecule": "C=CC(C)CCOC(C)=O", "product": "[CH2]C(C)C=C + [CH2]OC(C)=O", "bond_dissociation_enthalpy_ev": 3.917}

Deprotonation enthalpy

{"substituent": "cyano", "molecule": "N#Cc1cccc(OCC(=O)O)c1", "product": "N#Cc1cccc(O[CH-]C(=O)O)c1", "deprotonation_enthalpy_ev": 15.238}
{"substituent": "acetyl", "molecule": "CC(=O)c1cccc(OCC(=O)O)c1", "product": "CC(=O)c1cccc(O[CH-]C(=O)O)c1", "deprotonation_enthalpy_ev": 15.363}
{"substituent": "chloro", "molecule": "O=C(O)COc1cccc(Cl)c1", "product": "O=C(O)[CH-]Oc1cccc(Cl)c1", "deprotonation_enthalpy_ev": 15.436}
{"substituent": "phenyl", "molecule": "O=C(O)COc1cccc(-c2ccccc2)c1", "product": "O=C(O)[CH-]Oc1cccc(-c2ccccc2)c1", "deprotonation_enthalpy_ev": 15.491}
{"substituent": "cyclopropyl", "molecule": "O=C(O)COc1cccc(C2CC2)c1", "product": "O=C(O)[CH-]Oc1cccc(C2CC2)c1", "deprotonation_enthalpy_ev": 15.622}

Proton affinity

{"substituent": "nitro", "molecule": "O=[N+]([O-])N1CCNCC1", "product": "O=[N+]([O-])N1CC[NH2+]CC1", "proton_affinity_ev": 9.243}
{"substituent": "bromo", "molecule": "BrN1CCNCC1", "product": "BrN1CC[NH2+]CC1", "proton_affinity_ev": 9.567}
{"substituent": "carbamoyl", "molecule": "NC(=O)N1CCNCC1", "product": "NC(=O)N1CC[NH2+]CC1", "proton_affinity_ev": 9.729}
{"substituent": "cyclopropyl", "molecule": "C1CN(C2CC2)CCN1", "product": "C1CN(C2CC2)CC[NH2+]1", "proton_affinity_ev": 9.856}
{"substituent": "acetamido", "molecule": "CC(=O)NN1CCNCC1", "product": "CC(=O)NN1CC[NH2+]CC1", "proton_affinity_ev": 10.072}